Bond strengths of O=C(CBr)OCCl (calculated, isolated molecules, 298.15 K, ±1.8 kJ/mol)

bond,radicals formed,bond dissociation enthalpy (kJ/mol)
C-Br,[CH2]C(=O)OCCl + [Br],261
C-Cl,[CH2]OC(=O)CBr + [Cl],344
C-O,[O]C(=O)CBr + [CH2]Cl,361
C-C,O=[C]OCCl + [CH2]Br,375
C-H,O=C([CH]Br)OCCl + [H],388
C-O,O=[C]CBr + [O]CCl,392
C-H,O=C(CBr)O[CH]Cl + [H],413